Relaxed molecules, calculated positions (Å). Atoms in the order of the SMILES, hydrogens last

## C[C@H](CC=O)[C@@H]1CO1

18
C[C@H](CC=O)[C@@H]1CO1
C -0.959 1.169 0.624
C -0.177 -0.036 0.115
C 1.229 -0.088 0.696
C 1.286 -0.440 2.156
O 0.332 -0.758 2.823
C -0.096 -0.005 -1.385
C -1.013 -0.777 -2.220
O 0.339 -1.211 -2.018
H -0.465 2.098 0.331
H -1.967 1.181 0.208
H -1.038 1.148 1.708
H -0.696 -0.952 0.405
H 1.833 -0.837 0.171
H 1.753 0.865 0.560
H 2.294 -0.408 2.608
H 0.343 0.891 -1.814
H -1.238 -0.447 -3.226
H -1.762 -1.394 -1.739

## N=C(Cc1ccc(Cl)cc1)OCCl

22
N=C(Cc1ccc(Cl)cc1)OCCl
N 1.416 -0.710 1.150
C 1.601 0.243 0.337
C 0.635 0.886 -0.628
C -0.743 0.298 -0.568
C -1.683 0.788 0.337
C -2.953 0.232 0.425
C -3.283 -0.830 -0.406
Cl -4.865 -1.524 -0.314
C -2.364 -1.342 -1.312
C -1.098 -0.774 -1.385
O 2.808 0.847 0.241
C 3.788 0.324 1.113
Cl 5.266 1.243 0.836
H 0.458 -1.041 1.090
H 1.059 0.793 -1.628
H 0.612 1.953 -0.401
H -1.420 1.615 0.984
H -3.681 0.615 1.124
H -2.640 -2.170 -1.948
H -0.379 -1.170 -2.090
H 3.982 -0.722 0.896
H 3.489 0.448 2.148